# Conformers (calculated, gas phase, atoms numbered as in the SMILES, hydrogens last, ±0.4 kJ/mol)

## FC(F)(F)O[C@@H]1CCN[C@@H]2CSCC[C@H]21

| conformer | shape | relative energy (kJ/mol) |
| --- | --- | --- |
| 1 | F1-C2-O5-C6 -63°; C2-O5-C6-C7 -102°; O5 on C6 equatorial; C11 on C10 equatorial; C14 on C15 equatorial; N9 on C10 equatorial; C6 on C15 equatorial | 0.00 |
| 2 | F1-C2-O5-C6 58°; C2-O5-C6-C7 -102°; O5 on C6 equatorial; C11 on C10 equatorial; C14 on C15 equatorial; N9 on C10 equatorial; C6 on C15 equatorial | 3.32 |
| 3 | F1-C2-O5-C6 -42°; C2-O5-C6-C7 -69°; O5 on C6 equatorial; C11 on C10 equatorial; C14 on C15 equatorial; N9 on C10 equatorial; C6 on C15 equatorial | 7.32 |
| 4 | F1-C2-O5-C6 46°; C2-O5-C6-C7 44°; O5 on C6 equatorial; C11 on C10 equatorial; C14 on C15 equatorial; N9 on C10 equatorial; C6 on C15 equatorial | 15.23 |
| 5 | F1-C2-O5-C6 56°; C2-O5-C6-C7 -101° | 25.63 |

## FC(F)(F)O[C@@H]1CCN[C@H]2CSCC[C@@H]21

| conformer | shape | relative energy (kJ/mol) |
| --- | --- | --- |
| 1 | F1-C2-O5-C6 178°; C2-O5-C6-C7 -104°; O5 on C6 axial; C11 on C10 equatorial; C14 on C15 equatorial; N9 on C10 equatorial; C6 on C15 equatorial | 0.00 |
| 2 | F1-C2-O5-C6 57°; C2-O5-C6-C7 -104°; O5 on C6 axial; C11 on C10 equatorial; C14 on C15 equatorial; N9 on C10 equatorial; C6 on C15 equatorial | 4.40 |
| 3 | F1-C2-O5-C6 -40°; C2-O5-C6-C7 -68°; O5 on C6 axial; C11 on C10 equatorial; C14 on C15 equatorial; N9 on C10 equatorial; C6 on C15 equatorial | 8.45 |
| 4 | F1-C2-O5-C6 55°; C2-O5-C6-C7 -100° | 22.82 |
| 5 | F1-C2-O5-C6 -65°; C2-O5-C6-C7 -101° | 27.15 |